Distorted molecules: computed positions (Å), relaxed positions (Å), forces (eV/Å, ±0.009) and work on the way back, half of force times distance (eV); atoms in the order of the SMILES, hydrogens last

## CC(=O)NCOCC(N)=O

atom x y z x0 y0 z0 Fx Fy Fz work
C1 1.365 -2.848 -1.020 1.398 -2.849 -0.983 1.433 -0.167 1.865 0.058
C2 0.964 -1.580 -0.381 0.956 -1.559 -0.347 -2.180 0.795 1.248 0.038
O3 1.664 -0.591 -0.366 1.666 -0.569 -0.336 0.059 0.031 -0.001 0.000
N4 -0.315 -1.594 0.252 -0.274 -1.568 0.243 2.340 0.558 -0.446 0.057
C5 -0.864 -0.379 0.773 -0.825 -0.360 0.763 2.016 -0.058 -0.415 0.041
O6 -1.232 0.423 -0.317 -1.219 0.465 -0.315 -0.514 0.707 0.060 0.012
C7 -1.583 1.726 0.099 -1.579 1.764 0.106 0.338 0.030 1.310 0.006
C8 -0.447 2.700 0.342 -0.417 2.713 0.376 2.405 0.131 0.308 0.042
N9 0.841 2.255 -0.013 0.804 2.276 0.018 -2.899 2.726 1.080 0.099
O10 -0.665 3.803 0.838 -0.647 3.808 0.859 0.074 -1.052 -0.599 -0.008
H11 2.327 -3.112 -0.518 2.337 -3.151 -0.525 -0.663 -0.008 -0.534 -0.001
H12 1.573 -2.636 -2.023 1.584 -2.666 -2.038 0.211 -0.011 -1.562 0.013
H13 0.670 -3.639 -0.865 0.670 -3.650 -0.875 -0.515 -0.569 -0.157 0.004
H14 -0.882 -2.370 0.027 -0.891 -2.336 0.049 -0.733 -0.445 -0.054 -0.005
H15 -0.080 0.137 1.367 -0.064 0.138 1.367 -0.279 -0.321 -0.340 -0.002
H16 -1.661 -0.595 1.431 -1.687 -0.603 1.388 -1.218 -0.266 0.527 0.006
H17 -2.197 1.764 1.023 -2.199 1.741 1.006 0.289 -0.339 -0.385 0.007
H18 -2.153 2.202 -0.641 -2.171 2.204 -0.695 -0.954 0.280 -1.280 0.043
H19 0.982 1.341 -0.292 0.977 1.326 -0.280 0.545 -2.048 -0.611 0.010
H20 1.592 2.862 0.239 1.582 2.876 0.221 0.247 0.024 -0.015 -0.001

Sum of the work: 0.419 eV. Energy above the relaxed shape: 0.426 eV

## C#C[C@@](N)(C#N)CC(C)C

atom x y z x0 y0 z0 Fx Fy Fz work
C1 2.244 1.308 -1.398 2.308 1.266 -1.559 4.907 6.467 -2.281 0.205
C2 1.628 0.310 -1.356 1.521 0.375 -1.368 5.271 4.769 -1.867 -0.116
C3 0.700 -0.482 -1.110 0.562 -0.711 -1.133 -10.575 -14.522 3.299 2.355
N4 0.043 -1.261 -2.233 0.152 -1.263 -2.428 2.919 -1.690 -6.444 0.789
C5 1.241 -1.812 -0.233 1.225 -1.761 -0.315 -4.543 11.169 -5.604 0.551
N6 1.706 -2.667 0.246 1.703 -2.642 0.265 4.424 -8.754 4.786 -0.071
C7 -0.651 -0.096 -0.493 -0.707 -0.195 -0.424 -1.269 -1.333 2.547 0.189
C8 -0.467 0.714 0.823 -0.524 0.723 0.781 -1.217 1.755 -1.618 0.077
C9 -1.887 1.266 1.120 -1.899 1.201 1.235 1.576 0.424 6.623 0.358
C10 0.186 0.080 2.046 0.220 0.074 1.942 1.163 -6.555 -9.204 0.518
H11 2.927 2.243 -1.784 3.003 2.051 -1.733 -2.172 -3.054 1.591 0.251
H12 -0.502 -2.179 -2.316 -0.478 -2.040 -2.271 0.843 1.862 2.269 0.191
H13 0.791 -1.584 -3.018 0.960 -1.626 -2.919 -1.674 1.522 2.314 -0.059
H14 -1.398 -1.110 -0.307 -1.299 -1.070 -0.136 2.552 2.451 -0.264 0.153
H15 -1.244 0.382 -1.289 -1.263 0.335 -1.199 0.555 0.540 0.541 0.006
H16 0.247 1.558 0.514 0.049 1.593 0.448 -1.331 -0.634 0.384 0.108
H17 -1.818 2.011 2.139 -1.808 1.904 2.062 -0.052 -0.967 -3.227 0.176
H18 -2.631 0.632 1.658 -2.503 0.359 1.577 0.922 -0.871 -0.726 0.207
H19 -2.406 1.605 0.321 -2.436 1.696 0.426 -1.195 1.842 -2.383 -0.023
H20 1.222 -0.282 1.585 1.254 -0.162 1.696 -1.789 0.717 1.639 0.105
H21 0.314 0.761 2.671 0.229 0.748 2.799 0.826 5.186 6.176 0.326
H22 -0.380 -0.825 2.158 -0.270 -0.852 2.249 -0.144 -0.327 1.450 0.062

Sum of the work: 6.359 eV. Energy above the relaxed shape: 6.420 eV